Calculated bonds broken and formed (isolated molecules, 298.15 K, bond dissociation enthalpies in kcal/mol, ±0.5 kcal/mol)

CSc1ccsc1 + BrBr -> Br + CSc1cscc1Br
Broken: H-C in CSc1ccsc1 115.8, Br-Br in BrBr 46.0
Formed: H-Br in Br 87.2, C-Br in CSc1cscc1Br 84.1
ΔH = 161.8 - 171.3 = -9.5 kcal/mol